# Conformers, computed (isolated molecules, atoms numbered as in the SMILES, hydrogens last, ±0.1 kcal/mol)

## Clc1ccc(/N=C/C=C/c2ccncc2)cc1

conformer  shape                                                   relative energy (kcal/mol)
1          C4-C5-N6-C7 -41°; N6-C7-C8-C9 179°; C8-C9-C10-C11 178°  0.00
2          C4-C5-N6-C7 42°; N6-C7-C8-C9 4°; C8-C9-C10-C11 5°       2.49

## Clc1ccc(/N=C/C=C\c2ccncc2)cc1

conformer  shape                                                     relative energy (kcal/mol)
1          C4-C5-N6-C7 -38°; N6-C7-C8-C9 -175°; C8-C9-C10-C11 44°    0.00
2          C4-C5-N6-C7 -141°; N6-C7-C8-C9 175°; C8-C9-C10-C11 -41°   0.02
3          C4-C5-N6-C7 -41°; N6-C7-C8-C9 -175°; C8-C9-C10-C11 -137°  0.03
4          C4-C5-N6-C7 91°; N6-C7-C8-C9 -180°; C8-C9-C10-C11 90°     3.15

## Clc1ccc(/N=C\C=C/c2ccncc2)cc1

conformer  shape                                                    relative energy (kcal/mol)
1          C4-C5-N6-C7 126°; N6-C7-C8-C9 170°; C8-C9-C10-C11 -38°   0.00
2          C4-C5-N6-C7 -100°; N6-C7-C8-C9 175°; C8-C9-C10-C11 139°  0.79